Computed bond lengths and angles (gas phase, atoms numbered as in the SMILES, hydrogens last)

O[C@H](/C=C\c1cccs1)[C@H]1CO1

{"bond": "O1-C2", "length_angstrom": 1.421}
{"bond": "C2-C3", "length_angstrom": 1.503}
{"bond": "C3=C4", "length_angstrom": 1.341}
{"bond": "C4-C5", "length_angstrom": 1.457}
{"bond": "C5:C6", "length_angstrom": 1.375}
{"bond": "C6:C7", "length_angstrom": 1.419}
{"bond": "C7:C8", "length_angstrom": 1.367}
{"bond": "C8:S9", "length_angstrom": 1.709}
{"bond": "C2-C10", "length_angstrom": 1.510}
{"bond": "C10-C11", "length_angstrom": 1.457}
{"bond": "C11-O12", "length_angstrom": 1.439}
{"bond": "S9:C5", "length_angstrom": 1.726}
{"bond": "O12-C10", "length_angstrom": 1.432}

{"angle": "O1-C2-C3", "value_degrees": 112.5}
{"angle": "O1-C2-C10", "value_degrees": 110.3}
{"angle": "C3-C2-C10", "value_degrees": 109.6}
{"angle": "C2-C3-C4", "value_degrees": 125.1}
{"angle": "C3-C4-C5", "value_degrees": 126.0}
{"angle": "C4-C5-C6", "value_degrees": 129.8}
{"angle": "C4-C5-S9", "value_degrees": 119.6}
{"angle": "C6-C5-S9", "value_degrees": 110.5}
{"angle": "C5-C6-C7", "value_degrees": 112.8}
{"angle": "C6-C7-C8", "value_degrees": 112.7}
{"angle": "C7-C8-S9", "value_degrees": 111.6}
{"angle": "C8-S9-C5", "value_degrees": 92.4}
{"angle": "C2-C10-C11", "value_degrees": 121.8}
{"angle": "C2-C10-O12", "value_degrees": 114.0}

FC/C=C/c1cccc(S)c1

{"bond": "F1-C2", "length_angstrom": 1.393}
{"bond": "C2-C3", "length_angstrom": 1.486}
{"bond": "C3=C4", "length_angstrom": 1.337}
{"bond": "C4-C5", "length_angstrom": 1.468}
{"bond": "C5:C6", "length_angstrom": 1.399}
{"bond": "C6:C7", "length_angstrom": 1.386}
{"bond": "C7:C8", "length_angstrom": 1.392}
{"bond": "C8:C9", "length_angstrom": 1.392}
{"bond": "C9-S10", "length_angstrom": 1.763}
{"bond": "C9:C11", "length_angstrom": 1.394}
{"bond": "C11:C5", "length_angstrom": 1.395}

{"angle": "F1-C2-C3", "value_degrees": 110.0}
{"angle": "C2-C3-C4", "value_degrees": 122.5}
{"angle": "C3-C4-C5", "value_degrees": 126.4}
{"angle": "C4-C5-C6", "value_degrees": 122.8}
{"angle": "C4-C5-C11", "value_degrees": 118.4}
{"angle": "C6-C5-C11", "value_degrees": 118.8}
{"angle": "C5-C6-C7", "value_degrees": 120.1}
{"angle": "C6-C7-C8", "value_degrees": 120.9}
{"angle": "C7-C8-C9", "value_degrees": 119.5}
{"angle": "C8-C9-S10", "value_degrees": 123.0}
{"angle": "C8-C9-C11", "value_degrees": 119.6}
{"angle": "S10-C9-C11", "value_degrees": 117.4}
{"angle": "C9-C11-C5", "value_degrees": 121.1}

FC/C=C\c1cccc(S)c1

{"bond": "F1-C2", "length_angstrom": 1.401}
{"bond": "C2-C3", "length_angstrom": 1.491}
{"bond": "C3=C4", "length_angstrom": 1.341}
{"bond": "C4-C5", "length_angstrom": 1.471}
{"bond": "C5:C6", "length_angstrom": 1.398}
{"bond": "C6:C7", "length_angstrom": 1.388}
{"bond": "C7:C8", "length_angstrom": 1.389}
{"bond": "C8:C9", "length_angstrom": 1.394}
{"bond": "C9-S10", "length_angstrom": 1.763}
{"bond": "C9:C11", "length_angstrom": 1.393}
{"bond": "C11:C5", "length_angstrom": 1.397}

{"angle": "F1-C2-C3", "value_degrees": 110.8}
{"angle": "C2-C3-C4", "value_degrees": 125.0}
{"angle": "C3-C4-C5", "value_degrees": 127.1}
{"angle": "C4-C5-C6", "value_degrees": 119.1}
{"angle": "C4-C5-C11", "value_degrees": 121.7}
{"angle": "C6-C5-C11", "value_degrees": 119.2}
{"angle": "C5-C6-C7", "value_degrees": 120.3}
{"angle": "C6-C7-C8", "value_degrees": 120.5}
{"angle": "C7-C8-C9", "value_degrees": 119.7}
{"angle": "C8-C9-S10", "value_degrees": 117.8}
{"angle": "C8-C9-C11", "value_degrees": 119.9}
{"angle": "S10-C9-C11", "value_degrees": 122.2}
{"angle": "C9-C11-C5", "value_degrees": 120.4}